Relaxed molecules, calculated positions (Å). Atoms in the order of the SMILES, hydrogens last

**CC(=O)C[C@@H](c1ccccc1)c1ccc(Cl)cc1**

33
CC(=O)C[C@@H](c1ccccc1)c1ccc(Cl)cc1
C 2.112 3.411 -0.492
C 1.238 2.346 -1.094
O 0.449 2.587 -1.981
C 1.418 0.945 -0.541
C 0.200 0.050 -0.766
C 0.493 -1.424 -0.586
C 1.564 -1.900 0.167
C 1.762 -3.269 0.340
C 0.889 -4.180 -0.239
C -0.182 -3.715 -0.997
C -0.376 -2.352 -1.166
C -0.945 0.495 0.127
C -0.988 0.126 1.472
C -2.014 0.558 2.303
C -3.012 1.369 1.778
Cl -4.303 1.903 2.804
C -2.995 1.749 0.444
C -1.959 1.310 -0.373
H 3.145 3.067 -0.424
H 1.771 3.609 0.526
H 2.054 4.322 -1.079
H 1.673 1.012 0.519
H 2.296 0.527 -1.047
H -0.119 0.204 -1.799
H 2.256 -1.208 0.628
H 2.598 -3.619 0.929
H 1.043 -5.241 -0.105
H -0.865 -4.416 -1.456
H -1.214 -1.994 -1.751
H -0.224 -0.527 1.875
H -2.049 0.266 3.342
H -3.782 2.377 0.053
H -1.930 1.615 -1.410

**ClC/N=C\C=C\c1ccc(Cl)cc1**

22
ClC/N=C\C=C\c1ccc(Cl)cc1
Cl 3.280 1.867 -1.870
C 3.967 0.360 -1.163
N 3.920 0.351 0.276
C 2.780 0.222 0.843
C 1.465 0.121 0.229
C 0.373 -0.035 0.998
C -1.009 -0.140 0.538
C -2.004 -0.479 1.458
C -3.333 -0.600 1.073
C -3.671 -0.373 -0.253
Cl -5.321 -0.511 -0.749
C -2.704 -0.025 -1.190
C -1.382 0.090 -0.792
H 4.999 0.338 -1.490
H 3.416 -0.469 -1.609
H 2.792 0.183 1.931
H 1.383 0.183 -0.847
H 0.514 -0.093 2.074
H -1.735 -0.654 2.492
H -4.098 -0.866 1.787
H -2.991 0.157 -2.215
H -0.640 0.375 -1.523

**CO[P@@](=O)(O)OCOc1ccccc1**

25
CO[P@@](=O)(O)OCOc1ccccc1
C -3.892 -2.410 -0.100
O -3.092 -1.279 -0.475
P -2.147 -0.662 0.605
O -2.711 -0.245 1.881
O -1.020 -1.768 0.738
O -1.533 0.506 -0.268
C -0.912 1.583 0.422
O 0.271 1.193 1.045
C 1.380 1.005 0.251
C 2.590 0.912 0.934
C 3.766 0.722 0.224
C 3.741 0.625 -1.165
C 2.527 0.714 -1.833
C 1.336 0.897 -1.134
H -4.510 -2.161 0.759
H -4.516 -2.637 -0.957
H -3.252 -3.259 0.130
H -0.569 -1.698 1.584
H -1.566 1.932 1.214
H -0.731 2.346 -0.331
H 2.588 1.002 2.010
H 4.704 0.654 0.757
H 4.657 0.475 -1.718
H 2.495 0.630 -2.910
H 0.398 0.924 -1.665

**CS[C@@H](NN(C)C)C(=O)O**

22
CS[C@@H](NN(C)C)C(=O)O
C 1.374 2.602 -0.903
S 1.084 2.269 0.848
C 0.636 0.520 0.793
N -0.547 0.320 -0.008
N -0.958 -1.042 0.085
C -1.940 -1.221 1.139
C -1.474 -1.458 -1.208
C 1.778 -0.287 0.211
O 1.983 -0.466 -0.959
O 2.587 -0.751 1.183
H 1.525 3.676 -0.975
H 2.258 2.080 -1.258
H 0.511 2.307 -1.489
H 0.524 0.237 1.845
H -1.280 0.948 0.319
H -2.209 -2.275 1.207
H -1.518 -0.914 2.094
H -2.855 -0.640 0.951
H -2.365 -0.886 -1.500
H -0.697 -1.309 -1.952
H -1.735 -2.513 -1.160
H 3.316 -1.198 0.736

**O=C(/C=C(/O)OC(F)(F)F)COC(F)(F)F**

20
O=C(/C=C(/O)OC(F)(F)F)COC(F)(F)F
O -0.252 -0.183 1.813
C 0.106 -0.395 0.672
C -0.423 0.266 -0.523
C -1.468 1.102 -0.500
O -1.917 1.707 -1.601
O -2.210 1.339 0.628
C -1.984 2.508 1.289
F -2.491 3.545 0.602
F -0.701 2.752 1.472
F -2.599 2.437 2.444
C 1.198 -1.435 0.483
O 1.536 -1.572 -0.901
C 2.490 -2.476 -1.161
F 2.696 -2.495 -2.463
F 3.644 -2.188 -0.552
F 2.145 -3.707 -0.768
H 0.030 0.071 -1.480
H -2.702 2.222 -1.385
H 2.069 -1.118 1.055
H 0.833 -2.382 0.878

**C=CC[C@@H](Cl)CCCN**

23
C=CC[C@@H](Cl)CCCN
C -1.826 -1.249 2.562
C -0.500 -1.194 2.447
C 0.275 0.078 2.302
C 1.077 0.177 1.009
Cl 2.383 -1.075 1.022
C 0.233 0.039 -0.241
C 0.992 0.299 -1.531
C 0.086 0.262 -2.752
N -0.891 1.351 -2.698
H -2.344 -2.190 2.672
H -2.427 -0.348 2.552
H 0.076 -2.112 2.456
H -0.414 0.927 2.324
H 0.964 0.189 3.141
H 1.616 1.123 0.995
H -0.211 -0.959 -0.263
H -0.593 0.749 -0.161
H 1.478 1.280 -1.480
H 1.787 -0.438 -1.650
H 0.702 0.281 -3.658
H -0.466 -0.680 -2.760
H -1.570 1.255 -3.441
H -0.427 2.237 -2.847

**CCCSSCP(C)C**

24
CCCSSCP(C)C
C -2.075 -1.687 3.385
C -1.715 -1.730 1.906
C -0.231 -1.495 1.687
S 0.263 -1.457 -0.060
S -0.648 0.230 -0.736
C 0.584 1.532 -0.394
P 1.746 2.029 -1.744
C 2.344 0.401 -2.331
C 0.534 2.397 -3.071
H -1.544 -2.458 3.944
H -1.816 -0.722 3.820
H -3.143 -1.843 3.532
H -2.272 -0.964 1.364
H -1.990 -2.692 1.472
H 0.095 -0.564 2.156
H 0.363 -2.306 2.114
H 0.015 2.421 -0.111
H 1.157 1.223 0.480
H 2.991 -0.053 -1.582
H 2.929 0.561 -3.236
H 1.521 -0.280 -2.554
H 1.076 2.603 -3.994
H -0.038 3.288 -2.812
H -0.149 1.564 -3.240

**FC(F)(F)/C=C/c1cccc(OC(F)(F)F)c1**

23
FC(F)(F)/C=C/c1cccc(OC(F)(F)F)c1
F -1.412 -3.634 2.371
C -2.067 -2.987 1.397
F -3.270 -2.665 1.893
F -2.266 -3.859 0.406
C -1.324 -1.771 0.966
C -0.905 -1.595 -0.289
C -0.179 -0.426 -0.796
C -0.054 -0.266 -2.174
C 0.601 0.845 -2.695
C 1.145 1.796 -1.848
C 1.027 1.622 -0.474
O 1.616 2.638 0.271
C 1.684 2.550 1.612
F 2.330 3.614 2.045
F 0.479 2.531 2.186
F 2.335 1.464 2.024
C 0.377 0.527 0.066
H -1.169 -1.046 1.752
H -1.129 -2.364 -1.018
H -0.478 -1.007 -2.836
H 0.691 0.970 -3.765
H 1.662 2.665 -2.225
H 0.305 0.396 1.133